**Conformers (computed, isolated molecules, atoms numbered as in the SMILES, hydrogens last, ±0.4 kJ/mol)**

CO[C@](O)(CSC)Oc1ccccc1

conformer: shape, energy above the lowest (kJ/mol)
1: C1-O2-C3-O4 -57°; O2-C3-O4-H18 -82°; O2-C3-C5-S6 76°; C3-C5-S6-C7 -79°; O2-C3-O8-C9 177°, 0.0
2: C1-O2-C3-O4 -59°; O2-C3-O4-H18 -78°; O2-C3-C5-S6 75°; C3-C5-S6-C7 -80°; O2-C3-O8-C9 170°, 0.9
3: C1-O2-C3-O4 -23°; O2-C3-O4-H18 -163°; O2-C3-C5-S6 171°; C3-C5-S6-C7 82°; O2-C3-O8-C9 -54°, 4.9
4: C1-O2-C3-O4 42°; O2-C3-O4-H18 -160°; O2-C3-C5-S6 168°; C3-C5-S6-C7 77°; O2-C3-O8-C9 -62°, 4.9
5: C1-O2-C3-O4 -56°; O2-C3-O4-H18 -74°; O2-C3-C5-S6 83°; C3-C5-S6-C7 100°; O2-C3-O8-C9 178°, 7.5

CO[C@](O)(CSC)S(C)(=O)=O

1: C1-O2-C3-O4 61°; O2-C3-O4-H15 75°; O2-C3-C5-S6 -43°; C3-C5-S6-C7 -152°; O2-C3-S8-C9 30°; hydrogen bond O4-H···O10 2.05 Å, 0.0
2: C1-O2-C3-O4 -38°; O2-C3-O4-H15 89°; O2-C3-C5-S6 -55°; C3-C5-S6-C7 82°; O2-C3-S8-C9 29°; hydrogen bond O4-H···O11 2.03 Å, 0.4
3: C1-O2-C3-O4 -37°; O2-C3-O4-H15 90°; O2-C3-C5-S6 -53°; C3-C5-S6-C7 -122°; O2-C3-S8-C9 26°; hydrogen bond O4-H···O10 2.01 Å, 1.8
4: C1-O2-C3-O4 49°; O2-C3-O4-H15 -161°; O2-C3-C5-S6 158°; C3-C5-S6-C7 95°; O2-C3-S8-C9 -49°, 4.5
5: C1-O2-C3-O4 -43°; O2-C3-O4-H15 -83°; O2-C3-C5-S6 79°; C3-C5-S6-C7 -79°; O2-C3-S8-C9 -166°, 4.9